Geometry (computed, gas phase, Å, at the energy minimum)

21
C4H10N2O4S
S -1.56 -1.47 0.84
O -2.97 -1.47 0.70
H -1.44 -2.62 -1.18
O -0.20 2.56 0.12
H -1.05 -0.89 -1.41
H 1.46 -0.06 -0.11
C 0.66 1.81 -0.30
H -1.68 0.75 0.93
H 0.74 -0.50 2.06
C 1.41 2.07 -1.58
H 1.92 1.19 -1.96
O 0.50 -2.01 -0.73
H 2.16 2.84 -1.38
H 0.28 1.20 2.24
C 0.27 0.35 1.57
N 1.02 0.69 0.39
N -1.12 0.01 1.33
O -0.87 -2.41 1.67
C -0.88 -1.77 -0.80
H 0.63 -2.72 -0.09
H 0.72 2.45 -2.32

Structure: CC(=O)NCNS(=O)(=O)CO

25
C12H11FO
H 0.62 0.83 2.10
C 1.59 -2.44 1.83
H -2.64 0.34 0.28
H 1.29 1.08 -1.25
C 1.51 -1.08 2.41
H 1.85 0.38 0.93
H 2.05 -3.19 2.46
O 1.86 -0.85 3.55
C -1.62 2.55 -2.04
C 1.15 -2.71 0.60
C -1.97 0.88 -0.38
H -0.31 -2.16 -0.86
C 0.49 -1.69 -0.28
H 1.27 -3.71 0.20
F -2.11 3.51 -2.85
H -3.54 2.11 -1.21
H 1.22 -1.32 -1.01
C -0.26 2.28 -2.07
H -0.90 -0.89 1.12
C 0.23 1.29 -1.23
H 0.38 2.84 -2.73
C -2.49 1.87 -1.21
C 0.99 0.01 1.49
C -0.61 0.57 -0.38
C -0.07 -0.51 0.52

Structure: O=C1C=CC[C@H](c2ccc(F)cc2)C1

14
C5H8O
H 2.12 0.09 1.07
H 1.42 -0.06 -1.33
H 0.17 1.13 -1.05
C -1.61 -0.36 0.46
C -0.23 -0.77 -0.17
H 0.22 -1.65 0.27
C 0.73 0.33 -0.57
C -1.49 -0.95 -0.88
H 0.83 1.25 1.38
O -2.05 -1.29 -1.89
H -2.00 -0.96 1.26
H 2.17 1.68 0.32
C 1.51 0.87 0.62
H -1.82 0.70 0.53

Structure: CC[C@H]1CC1=O

34
C10H12F3N5O3S
C -2.83 -2.47 1.04
C 1.91 -0.64 0.74
H 2.93 4.44 0.78
H 2.07 0.23 1.37
F -1.51 1.54 -2.34
H -3.36 -2.01 0.21
F 1.43 -2.62 3.13
N -0.72 -2.71 2.29
N 2.21 3.53 -0.68
H -1.10 -3.35 2.97
H -5.11 -4.01 2.15
N -3.43 -3.26 1.85
H 2.81 -1.26 0.80
H 0.51 2.31 0.12
F 0.14 0.48 -3.25
O 1.79 2.46 -2.69
C 0.54 -2.25 2.22
H -0.00 3.04 -3.16
O 3.34 3.97 0.05
N 0.41 2.60 -2.34
H -0.14 1.11 1.07
H 3.64 2.92 -2.05
S 1.81 -0.12 -0.98
H -1.90 -0.19 -0.68
C -0.58 -1.37 0.52
C -1.44 -2.17 1.24
C -0.89 -0.59 -0.73
C 0.70 -1.41 1.15
C -0.19 1.30 -2.22
O -4.77 -3.41 1.49
C 2.60 3.00 -1.76
H -0.80 -1.22 -1.61
N -0.15 1.54 0.16
C 0.08 0.59 -0.88

Structure: N[C@]1(C(F)(F)NO/C=N/O)Cc2c(/C=N/O)[nH]c(F)c2CS1